**Enthalpies of homolysis, calculated (gas phase, 298.15 K, machine-learned potential, ±0.02 eV)**

**OCC1CCC1B(O)O**

| bond | radicals formed | enthalpy of homolysis (eV) |
| --- | --- | --- |
| B-O | O[B]C1CCC1CO + hydroxyl radical, [OH] | 6.561 |
| O-H | [O]B(O)C1CCC1CO + hydrogen atom, [H] | 5.027 |
| O-H | [O]CC1CCC1B(O)O + hydrogen atom, [H] | 4.630 |
| C-B | OCC1[CH]CC1 + O[B]O | 4.619 |
| C-H | OCC1[CH]CC1B(O)O + hydrogen atom, [H] | 4.380 |
| C-H | OCC1C[CH]C1B(O)O + hydrogen atom, [H] | 4.348 |
| C-H | OC[C]1CCC1B(O)O + hydrogen atom, [H] | 4.269 |
| C-O | hydroxyl radical, [OH] + [CH2]C1CCC1B(O)O | 4.206 |
| C-H | O[CH]C1CCC1B(O)O + hydrogen atom, [H] | 4.167 |
| C-H | OCC1CC[C]1B(O)O + hydrogen atom, [H] | 4.003 |
| C-C | [CH2]O + OB(O)C1[CH]CC1 | 3.948 |

**OCCC1CCC1Br**

| bond | radicals formed | enthalpy of homolysis (eV) |
| --- | --- | --- |
| O-H | [O]CCC1CCC1Br + hydrogen atom, [H] | 4.610 |
| C-H | OCCC1[CH]CC1Br + hydrogen atom, [H] | 4.388 |
| C-H | OCCC1C[CH]C1Br + hydrogen atom, [H] | 4.351 |
| C-H | OCCC1CC[C]1Br + hydrogen atom, [H] | 4.318 |
| C-H | OC[CH]C1CCC1Br + hydrogen atom, [H] | 4.299 |
| C-H | OCC[C]1CCC1Br + hydrogen atom, [H] | 4.198 |
| C-H | O[CH]CC1CCC1Br + hydrogen atom, [H] | 4.167 |
| C-O | hydroxyl radical, [OH] + [CH2]CC1CCC1Br | 4.139 |
| C-C | [CH2]CO + BrC1[CH]CC1 | 3.956 |
| C-C | [CH2]O + [CH2]C1CCC1Br | 3.780 |
| C-Br | OCCC1[CH]CC1 + bromine atom, [Br] | 3.286 |

**mercaptocyclobutane, SC1CCC1**

| bond | radicals formed | enthalpy of homolysis (eV) |
| --- | --- | --- |
| C-H | SC1C[CH]C1 + hydrogen atom, [H] | 4.365 |
| C-H | SC1[CH]CC1 + hydrogen atom, [H] | 4.335 |
| C-H | S[C]1CCC1 + hydrogen atom, [H] | 4.104 |
| S-H | [S]C1CCC1 + hydrogen atom, [H] | 3.770 |
| C-S | sulfanyl radical, [SH] + [CH]1CCC1 | 3.320 |